**Geometry (computed, isolated molecules, Å, at the energy minimum)**

**CC(C)[C@H]1C=C[C@H](CCl)C=C1, C10H15Cl**

26
CC(C)[C@H]1C=C[C@H](CCl)C=C1
C -1.171 -1.635 -1.269
C -0.348 -0.535 -1.925
C -1.210 0.303 -2.862
C 0.381 0.346 -0.882
C -0.566 1.014 0.070
C -0.525 0.873 1.395
C 0.505 0.058 2.116
C 1.291 0.912 3.110
Cl 0.250 1.514 4.434
C 1.473 -0.591 1.171
C 1.422 -0.449 -0.154
H -0.562 -2.247 -0.604
H -1.983 -1.207 -0.680
H -1.610 -2.286 -2.025
H 0.438 -1.006 -2.525
H -1.621 -0.317 -3.658
H -2.051 0.749 -2.330
H -0.634 1.106 -3.322
H 0.895 1.127 -1.457
H -1.334 1.644 -0.362
H -1.253 1.385 2.012
H 0.003 -0.720 2.703
H 1.716 1.782 2.618
H 2.083 0.335 3.581
H 2.253 -1.201 1.613
H 2.158 -0.955 -0.768

Rotational constants (GHz): 2.383, 0.431, 0.405

**O=[N+]([O-])c1ccc(CCCF)cc1, C9H10FNO2**

23
O=[N+]([O-])c1ccc(CCCF)cc1
O -2.720 0.210 3.689
N -2.032 1.048 3.124
O -2.072 2.249 3.349
C -1.094 0.578 2.099
C -1.018 -0.781 1.834
C -0.130 -1.214 0.862
C 0.672 -0.310 0.162
C 1.591 -0.794 -0.926
C 0.851 -1.049 -2.243
C 0.196 0.190 -2.801
F 1.157 1.180 -2.990
C 0.569 1.050 0.458
C -0.313 1.505 1.429
H -1.641 -1.468 2.385
H -0.053 -2.272 0.647
H 2.075 -1.718 -0.610
H 2.374 -0.057 -1.098
H 0.072 -1.801 -2.094
H 1.551 -1.446 -2.979
H -0.265 -0.005 -3.768
H -0.551 0.594 -2.119
H 1.183 1.759 -0.081
H -0.403 2.552 1.670

Rotational constants (GHz): 1.915, 0.375, 0.341

**COC/C=C\[C@@H]1C[C@H]1C(F)(F)F, C8H11F3O**

23
COC/C=C\[C@@H]1C[C@H]1C(F)(F)F
C 1.060 -1.681 -1.902
O 0.964 -2.785 -1.027
C 0.660 -2.390 0.300
C -0.756 -1.916 0.434
C -1.154 -0.661 0.660
C -0.289 0.521 0.831
C -0.753 1.656 1.709
C -0.760 1.819 0.223
C 0.238 2.715 -0.421
F 0.475 2.357 -1.690
F 1.416 2.704 0.218
F -0.184 3.985 -0.448
H 1.323 -2.073 -2.879
H 1.841 -0.987 -1.571
H 0.116 -1.136 -1.973
H 0.810 -3.280 0.909
H 1.372 -1.629 0.633
H -1.515 -2.677 0.300
H -2.220 -0.461 0.719
H 0.778 0.364 0.807
H 0.000 2.189 2.267
H -1.712 1.554 2.194
H -1.710 1.814 -0.291

Rotational constants (GHz): 1.546, 0.497, 0.422